Calculated geometry (gas phase, Å, at the energy minimum):

33
C8H18BNO4S
H 1.27 -2.50 -1.82
H -2.09 0.35 1.70
N -0.07 -0.91 -2.19
H -1.93 0.82 -1.46
H -1.30 1.12 3.12
H 1.56 -1.61 -3.32
O -0.43 3.44 1.77
C 0.71 1.26 0.86
H 0.18 -2.71 -3.19
H 0.35 -0.97 2.65
O -2.04 -1.93 -3.11
C 1.31 -0.66 2.22
H 1.03 -2.09 0.56
H -0.61 -0.34 0.27
H 1.32 1.95 0.27
H 2.46 1.17 2.11
O -2.31 0.08 -1.94
C 1.34 -1.06 0.74
H 2.36 -0.95 0.35
C 0.78 -1.99 -2.65
H 1.63 0.17 -1.69
C 0.43 -0.03 0.08
C 0.57 0.14 -1.43
H 0.15 1.11 -1.71
H -2.69 1.91 2.31
C -1.81 1.28 2.17
B -1.47 -0.90 -2.41
H -2.98 -1.80 -3.20
C 1.41 0.87 2.17
H 2.10 -1.12 2.81
H 1.00 1.36 3.05
O -1.44 2.30 -0.19
S -0.77 2.23 1.09

Structure: CN(C[C@H]1CCC[C@@H]1S(C)(=O)=O)B(O)O

43
C15H23N5
H -5.80 1.47 -0.17
C -2.69 2.73 0.09
C 0.92 -0.58 0.15
C 2.51 -1.17 2.08
H 3.17 -3.08 -0.72
H 0.01 -2.16 1.33
H 2.37 0.71 1.07
C 1.33 1.30 -1.42
H -0.38 -3.48 -0.54
H 2.48 -0.90 -1.37
H 4.11 -1.19 0.65
N -5.12 3.06 0.96
H -1.15 2.73 -1.47
H 2.20 1.64 -0.82
N -4.15 3.85 1.37
H 1.87 -3.25 0.44
C -1.56 2.09 -0.69
H 1.70 0.72 -2.26
C 1.77 -1.48 -0.78
N -2.88 3.72 0.94
C -0.37 -2.42 -0.80
N 0.36 0.54 -0.64
H -1.16 -1.02 0.70
C 1.69 -0.09 1.39
C -0.46 1.46 0.15
C -3.65 1.85 -0.37
C -4.92 2.04 0.09
H -2.83 1.13 -2.30
C 2.56 -2.53 -0.01
H 0.50 -1.44 -2.34
H 0.14 2.25 0.62
H 1.85 -1.89 2.56
H 3.99 -2.67 1.60
H 0.85 2.18 -1.83
H 1.00 0.36 2.10
H 3.10 -0.72 2.88
N 0.80 -2.13 -1.66
H -0.93 0.90 0.96
C 3.40 -1.90 1.09
C -0.23 -1.55 0.47
H -2.48 0.05 -0.93
C -2.65 1.08 -1.23
H -1.29 -2.21 -1.35

Structure: CN(C[C@H]1Cc2cnnnc21)[C@]12CCCC[C@H]1NCC2